Reaction enthalpies from bond strengths (calculated, gas phase, 298.15 K, bond dissociation enthalpies in kJ/mol, ±2 kJ/mol):

CC(=O)N1CCN(C(C)C)CC1 + OO → CO + CC(=O)N1CCN(C(C)O)CC1
Broken: C-C in CC(=O)N1CCN(C(C)C)CC1 341, O-O in OO 210
Formed: C-O in CO 384, C-O in CC(=O)N1CCN(C(C)O)CC1 390
ΔH = 551 - 774 = -223 kJ/mol